Calculated heats of reaction (gas phase, 298.15 K, machine-learned potential, ±3 kJ/mol)

reaction	ΔH (kJ/mol)	Gibbs energy of reaction (kJ/mol)
C1CCNCSCC1 + ClCl ⇌ ClC1NCCCCCS1 + Cl	-139	-137
C1CCNCSCC1 + OO ⇌ O=S1CCCCCNC1 + O	-211	-206
C1CCNCSCC1 + ClCl ⇌ ClC1CCCCSCN1 + Cl	-150	-147
C1CCNOCC1 + ClCl ⇌ ClC1CCCONC1 + Cl	-129	-126
C1CCNOCC1 + ClCl ⇌ ClC1CCCCON1 + Cl	-139	-137
C1CCOOCC1 + ClCl ⇌ ClC1CCOOCC1 + Cl	-129	-127
C1CCOOCC1 + ClCl ⇌ ClC1CCCCOO1 + Cl	-137	-135
C1CCOSCC1 + ClCl ⇌ ClC1CCCCOS1 + Cl	-124	-121
C1CCOSCC1 + ClCl ⇌ ClC1CCCCSO1 + Cl	-137	-133
C1CCSCNC1 + OO ⇌ O=S1CCCCNC1 + O	-223	-217
C1CCSCNC1 + ClCl ⇌ ClC1CCNCSC1 + Cl	-138	-135
C1CCSCNC1 + ClCl ⇌ ClC1CCSCNC1 + Cl	-137	-134
C1CCSCSCC1 + ClCl ⇌ ClC1CCSCSCC1 + Cl	-130	-127
C1CCSCSCC1 + ClCl ⇌ ClC1CCCCSCS1 + Cl	-125	-121
C1CCSCSCC1 + OO ⇌ O=S1CCCCCSC1 + O	-211	-203
C1CCSSCC1 + [H][H] ⇌ SCCCCCS	-38	-14
C1CCSSCC1 + ClCl ⇌ ClC1CCCSSC1 + Cl	-123	-121
C1CCSSCC1 + ClCl ⇌ ClC1CCSSCC1 + Cl	-128	-126
C1CCc2nonc2C1 + ClCl ⇌ ClC1CCCc2nonc21 + Cl	-116	-115
C1CCc2nonc2C1 + ClCl ⇌ ClC1CCc2nonc2C1 + Cl	-127	-126
C1CCc2snnc2C1 + ClCl ⇌ ClC1CCCc2snnc21 + Cl	-122	-120
C1CCc2snnc2C1 + ClCl ⇌ ClC1CCc2snnc2C1 + Cl	-129	-126
C1CNC2CCC2NC1 + [H][H] ⇌ CC1NCCCNC1C	-133	-102
C1CNC2CCC2NC1 + ClCl ⇌ ClC1CNC2CCC2NC1 + Cl	-133	-130
C1CNC2CCC2NC1 + ClCl ⇌ ClC1CCNC2CCC2N1 + Cl	-141	-139
C1CNC2CCC2NC1 + [H][H] ⇌ CCC1CNCCCN1	-119	-90
C1CNC2CCNC2C1 + ClCl ⇌ ClC1CNC2CCNC2C1 + Cl	-133	-131
C1CNC2CCNC2C1 + ClCl ⇌ ClC1CCNC2CCNC12 + Cl	-129	-127
C1CNC2CCOC2C1 + ClCl ⇌ ClC1CCC2OCCC2N1 + Cl	-156	-154
C1CNC2CCOC2C1 + ClCl ⇌ ClC1CCNC2CCOC12 + Cl	-131	-128